Enthalpies of isomers of C9H10O3 (calculated, gas phase, 298.15 K, machine-learned potential, ±0.5 kcal/mol)

isomer: ΔH relative to the lowest isomer listed (kcal/mol)
C#CCC(=O)CCC(=O)[C@H]1CO1: 83.4
CC(=O)Cc1cccc(OO)c1: 73.6
C#CC/C=C/C(=O)COC(C)=O: 61.6
C=CCC(=O)[C@H](O)c1ccco1: 46.0
COC(=O)c1c(C)cccc1O: 0.0